## Calculated bond lengths and angles of On1cccc1 (gas phase, atoms numbered as in the SMILES, hydrogens last)

{"bond": "O1-N2", "length_angstrom": 1.378}
{"bond": "N2:C3", "length_angstrom": 1.363}
{"bond": "C3:C4", "length_angstrom": 1.376}
{"bond": "C4:C5", "length_angstrom": 1.419}
{"bond": "C5:C6", "length_angstrom": 1.376}
{"bond": "C6:N2", "length_angstrom": 1.363}

{"angle": "O1-N2-C3", "value_degrees": 124.1}
{"angle": "O1-N2-C6", "value_degrees": 124.1}
{"angle": "C3-N2-C6", "value_degrees": 111.7}
{"angle": "N2-C3-C4", "value_degrees": 106.5}
{"angle": "C3-C4-C5", "value_degrees": 107.7}
{"angle": "C4-C5-C6", "value_degrees": 107.7}
{"angle": "C5-C6-N2", "value_degrees": 106.5}